# Bonds broken and formed (calculated, gas phase, 298.15 K, bond dissociation enthalpies in kcal/mol, ±0.5 kcal/mol)

CCNC(=O)OCC=O + O → O=CCOO + CCNC=O: ΔH 78.7 kcal/mol
  broken: O-C in CCNC(=O)OCC=O 99.7, O-H in O 118.6
  formed: O-O in O=CCOO 45.5, C-H in CCNC=O 94.1

O=CC=COCCO + CCl → CO + O=CC=COCCCl: ΔH 3.4 kcal/mol
  broken: O-C in O=CC=COCCO 95.4, C-Cl in CCl 83.6
  formed: O-C in CO 91.8, C-Cl in O=CC=COCCCl 83.8